Geometry and vibrations of C#CC/C(S)=N/O, C4H5NOS, computed (gas phase, Å, at the energy minimum)

Vibrational wavenumbers, cm⁻¹: 40, 112, 264, 278, 293, 297, 334, 368, 447, 543, 634, 650, 660, 674, 904, 930, 958, 1017, 1177, 1245, 1329, 1393, 1466, 1667, 2184, 2719, 3052, 3113, 3465, 3846
Zero-point energy: 216 kJ/mol
Entropy at 298.15 K (vibrations below 60 cm^-1 counted as 60): 368.2 J/(mol K)
Rotational constants (GHz): 3.776, 1.428, 1.148

12
C#CC/C(S)=N/O
C 0.5778 -0.1957 1.7835
S 0.7818 1.4801 -0.9128
C 0.5983 0.3866 2.8371
N -1.0168 -0.5362 -1.2430
H -2.1955 -0.1884 -2.6377
H 1.5633 -1.1930 0.2294
C 0.5492 -0.8925 0.4987
H 0.0668 1.7707 -2.0047
H -0.0602 -1.7919 0.5683
H 0.6120 0.9017 3.7650
C -0.0190 -0.0466 -0.6104
O -1.4576 0.3052 -2.2734